Computed enthalpies of homolysis of C#CC1CCC(C(F)(F)F)CC1 (isolated molecules, 298.15 K, ±2 kJ/mol):

bond	radicals formed	enthalpy of homolysis (kJ/mol)
C-H	[C]#CC1CCC(C(F)(F)F)CC1 + [H]	557.5
C-F	C#CC1CCC([C](F)F)CC1 + [F]	535.2
C-C	[C]#C + FC(F)(F)C1CC[CH]CC1	520.6
C-C	C#CC1CC[CH]CC1 + F[C](F)F	422.4
C-H	C#CC1[CH]CC(C(F)(F)F)CC1 + [H]	419.7
C-H	C#CC1C[CH]C(C(F)(F)F)CC1 + [H]	418.5
C-H	C#CC1CC[C](C(F)(F)F)CC1 + [H]	418.1
C-H	C#C[C]1CCC(C(F)(F)F)CC1 + [H]	366.6